## Geometry and vibrations of COC(=O)C/C=N\CBr, C5H8BrNO2, computed (gas phase, Å, at the energy minimum)

17
COC(=O)C/C=N\CBr C5H8BrNO2
H -3.934 -0.944 0.545
H 3.688 1.900 0.703
N 2.586 0.659 -0.535
O -1.057 -0.668 -1.723
H 1.363 -0.392 -1.739
H -3.531 -0.151 -1.004
Br 3.010 0.083 2.216
H 0.537 -0.857 0.910
C -0.954 -0.454 -0.543
C 1.480 0.069 -0.764
H 1.930 1.965 1.002
C 0.318 -0.079 0.174
C 2.769 1.330 0.720
O -1.975 -0.528 0.319
C -3.227 -0.896 -0.275
H -3.140 -1.862 -0.765
H 0.139 0.824 0.759

Vibrational wavenumbers, cm⁻¹: 14, 27, 52, 140, 149, 172, 180, 282, 330, 413, 433, 551, 589, 647, 739, 829, 914, 948, 988, 1019, 1035, 1108, 1186, 1205, 1212, 1224, 1233, 1282, 1359, 1421, 1429, 1482, 1498, 1508, 1510, 1704, 1801, 3055, 3069, 3072, 3094, 3152, 3157, 3180, 3185
Zero-point energy: 82.3 kcal/mol
Entropy at 298.15 K (vibrations below 60 cm^-1 counted as 60): 433.6 J/(mol K)
Rotational constants (GHz): 2.556, 0.423, 0.376